Geometry, computed (gas phase, Å, at the energy minimum)

CN(C)c1ccc(C(=O)O)nc1, C8H10N2O2

Rotational constants (GHz): 2.730, 0.486, 0.415

22
CN(C)c1ccc(C(=O)O)nc1 C8H10N2O2
H 0.6303 -1.3187 -3.4816
H 2.3350 1.1027 1.6831
C -1.4730 -1.1842 -2.0719
H 1.6515 -0.1690 -2.6355
H -2.1055 -0.1718 0.1174
N -0.9764 0.6143 1.6264
C -1.1031 0.1039 0.4083
C -0.0174 -0.0772 -0.4746
C 1.3768 0.8115 1.2799
C 0.9556 -0.9946 -2.4978
H -1.5255 1.2550 3.4199
C 0.2375 0.9683 2.0560
H -1.6864 -2.0570 -1.4459
C 0.3096 1.5378 3.4352
C 1.2535 0.2800 0.0097
O -0.8757 1.6101 4.0516
N -0.2048 -0.5640 -1.7457
H 2.1341 0.1448 -0.5980
H -1.4482 -1.4992 -3.1105
H 1.4876 -1.8210 -2.0143
H -2.2892 -0.4723 -1.9619
O 1.3336 1.9004 3.9504

C[C@@]1(NN)CS[C@](C)(CCO)c2[nH]c(C(=O)Nc3ncno3)cc21, C14H20N6O3S

Rotational constants (GHz): 0.350, 0.165, 0.128

44
C[C@@]1(NN)CS[C@](C)(CCO)c2[nH]c(C(=O)Nc3ncno3)cc21 C14H20N6O3S
C 1.3838 0.7579 3.8083
C -2.1129 -1.2192 -1.5878
H 1.4118 -0.4637 -2.2898
H -2.2760 -1.9770 1.2880
C 0.2614 2.5399 -0.9904
C 1.5597 0.5214 -1.8406
H -0.4540 -1.3071 -3.0036
H -4.0519 -0.9852 -0.6810
C -0.7301 -0.5041 1.7829
H 0.1385 -0.2421 5.0099
N 1.8579 1.2542 2.7031
C -0.4200 0.2382 -0.2978
H 3.4720 -0.1939 -1.2115
C -1.5887 -1.2169 0.9588
H -2.7240 -3.0126 -2.3563
H -0.7123 -3.4465 -0.5184
O -1.3931 -1.4369 3.8152
C 2.6358 0.3584 -0.7747
C 2.9976 1.8773 3.1404
H 1.9323 1.1717 -2.6377
H 3.6659 2.3962 2.4757
H -4.0948 -1.1327 -2.4450
H 3.4800 2.1044 -0.9292
C -1.3685 -0.7345 -2.8426
O 3.1001 1.5850 -0.2174
C -1.3912 -0.7550 -0.3564
H -0.7296 2.9073 -0.7309
N -1.0008 -3.4252 -1.4872
N -0.0392 0.3848 0.9962
O 2.1268 1.0299 4.8817
H -2.0005 -0.8723 -3.7213
H 0.6460 3.1320 -1.8222
H 2.2662 -0.2240 0.0672
N -2.2141 -2.6877 -1.5450
H -0.2559 -2.9706 -2.0069
H 0.7224 0.9644 1.3462
N 0.2695 0.0237 4.0446
C -0.6522 -0.6794 3.2235
N 3.2250 1.7964 4.4150
H 0.9322 2.6754 -0.1452
H -3.5586 0.3815 -1.6998
S -0.9549 1.0235 -2.8224
C 0.1868 1.0652 -1.3931
C -3.5485 -0.7022 -1.6026

N#Cc1ccc(/C=C/C=O)cc1, C10H7NO

Rotational constants (GHz): 4.542, 0.344, 0.320

19
N#Cc1ccc(/C=C/C=O)cc1 C10H7NO
C -0.6762 -0.1530 1.5234
H 1.3485 1.3272 0.4058
C -0.1966 0.5739 2.5447
C -0.4268 -1.0064 -2.1151
C 1.0546 -0.2125 -3.8959
H -1.5024 -0.8264 1.7320
H -1.6492 -1.6101 -0.4678
H -1.6270 -0.2774 3.9506
H -0.9150 -1.6543 -2.8278
N 1.4021 -0.2305 -5.0005
H 0.6238 1.2719 2.4470
C 0.6246 -0.1895 -2.5282
O -0.4151 1.0598 4.8489
C 0.8477 0.6726 -0.2923
C 1.2619 0.6522 -1.6113
C -0.2062 -0.1425 0.1392
C -0.8334 -0.9773 -0.7901
H 2.0752 1.2816 -1.9412
C -0.7903 0.4408 3.8783

O/N=C\c1nnn(C[C@@H](O)NCc2ccc3nc[nH]c3c2)n1, C12H14N8O2

Rotational constants (GHz): 0.317, 0.305, 0.178

36
O/N=C\c1nnn(C[C@@H](O)NCc2ccc3nc[nH]c3c2)n1 C12H14N8O2
N 1.6888 -1.2491 0.6790
C 0.3320 2.0342 -2.3779
N 1.5101 2.2784 -0.5267
H -3.0176 -1.2197 -1.5108
H -0.5714 -3.3861 1.6968
H 0.6769 -3.6837 0.4622
C -0.6900 1.5384 -3.1880
C 0.3842 1.6660 -1.0225
H -1.9688 -3.4810 -1.5743
H -0.3889 -1.9678 -0.9975
N 1.8616 1.9180 3.6492
O -1.5346 -3.6806 -0.7428
N 0.7388 -1.8352 1.3870
N -1.9114 -1.5418 0.2999
N 2.0750 -0.2053 1.3681
C -1.5469 0.3099 -1.2574
H 2.9903 3.5037 -1.4558
C 1.3431 0.7509 3.5918
H 1.9214 2.1137 0.3807
C -0.5545 0.8261 -0.4361
H -0.5154 0.5506 0.6076
H 2.8073 3.1790 2.6857
C -1.6074 0.6696 -2.6169
H 0.8237 0.4533 4.4916
H -0.7414 1.8056 -4.2335
C -0.9705 -2.4801 -0.2281
N 1.4068 2.8508 -2.6949
C 2.0740 2.9497 -1.5749
C -2.5466 -0.6691 -0.6852
C 1.3185 -0.2037 2.4914
H -2.5933 -2.0140 0.8779
H -2.3914 0.2461 -3.2323
C -0.0204 -2.9557 0.8652
N 0.4658 -1.2296 2.5238
O 2.4997 2.2953 2.4679
H -3.3475 -0.1368 -0.1705